Isomers (computed, isolated molecules, 298.15 K):

C3H6BBrN2O2 (±1.7 kJ/mol)

isomer: relative enthalpy (kJ/mol)
N#C[C@](N)(CBr)B(O)O: 8
N#C[C@](N)(Br)CB(O)O: 0

C7H13NO2 (±1.9 kJ/mol)

COC(=O)/C=C/CN(C)C: 111
CCN1C[C@H](OC)CC1=O: 33
CC(=O)NC1CCOCC1: 0

C8H11FN2O4S (±1.1 kJ/mol)

COC(=O)O[C@]1(C#N)C[C@@H](F)N[C@H](OC)S1: 17
COC(=O)O[C@]1(C#N)C[C@H](F)N[C@@H](OC)S1: 5
COC(=O)O[C@]1(C#N)C[C@H](F)N[C@H](OC)S1: 2
COC(=O)O[C@]1(C#N)C[C@@H](F)N[C@@H](OC)S1: 0

C14H17N5S (±4 kJ/mol)

C(=N\[C@H]1CCCCCCS1)/c1cnnc2nccnc12: 188
C[C@H]([C@H]1CCc2nccnc21)N1CCc2nnsc2C1: 106
c1nnc2c(n1)CN[C@H]1CCCC[C@@]21Cc1cnsc1: 91
CC(C)c1n[nH]c(CNCc2cccc3csnc23)n1: 0

C11H21ClN2O (±1 kJ/mol)

C[C@H]1[C@H](Cl)[C@H](C(C)(C)C)C[C@H]1NC(N)=O: 21
C[C@H]1[C@H](Cl)[C@@H](C(C)(C)C)C[C@H]1NC(N)=O: 6
C[C@H]1[C@@H](Cl)[C@H](C(C)(C)C)C[C@H]1NC(N)=O: 2
C[C@H]1[C@H](Cl)[C@@H](C(C)(C)C)C[C@@H]1NC(N)=O: 0

C6H9ClF2 (±0.8 kJ/mol)

FC(F)[C@H]1CCC[C@@H]1Cl: 1
FC(F)[C@H]1CCC[C@H]1Cl: 0

C7H5N3O3 (±2 kJ/mol)

O=[N+]([O-])c1nc2ccc(O)cc2[nH]1: 226
O=[N+]([O-])c1ccc2nc(O)[nH]c2c1: 174
O=C(Oc1ncc[nH]1)c1cnoc1: 124
COc1cc(C#N)nc(C(=O)O)n1: 0

C10H13F3O3 (±1.1 kJ/mol)

FC(F)(F)O[C@H]1OC[C@H]2OCC[C@@]23CC[C@H]13: 216
FC(F)(F)O[C@H]1OC[C@H]2OCC[C@]23CC[C@@H]13: 61
FC(F)(F)O[C@H]1OC[C@H]2OCC[C@@]23CC[C@@H]13: 42
FC(F)(F)O[C@H]1OC[C@H]2OCC[C@]23CC[C@H]13: 0